# Computed conformers (gas phase, atoms numbered as in the SMILES, hydrogens last, from a machine-learned potential, ±0.4 kJ/mol)

## COCO[C@H]1CO[C@@H](OCOC)C1

conformer: shape | energy above the lowest (kJ/mol)
1: C1-O2-C3-O4 66°; O2-C3-O4-C5 68°; C3-O4-C5-C6 76°; O7-C8-O9-C10 -65°; C8-O9-C10-O11 -153° | 0.00
2: C1-O2-C3-O4 -68°; O2-C3-O4-C5 166°; C3-O4-C5-C6 69°; O7-C8-O9-C10 -71°; C8-O9-C10-O11 -73° | 0.20
3: C1-O2-C3-O4 -65°; O2-C3-O4-C5 -84°; C3-O4-C5-C6 -68°; O7-C8-O9-C10 -166°; C8-O9-C10-O11 68° | 3.22
4: C1-O2-C3-O4 -179°; O2-C3-O4-C5 67°; C3-O4-C5-C6 158°; O7-C8-O9-C10 -89°; C8-O9-C10-O11 63° | 4.44
5: C1-O2-C3-O4 68°; O2-C3-O4-C5 -169°; C3-O4-C5-C6 74°; O7-C8-O9-C10 -66°; C8-O9-C10-O11 -173° | 9.99

## C1C[C@H]2C[C@H]3CNCC[C@H]3O[C@H]2C1

1: differs in other angles | 0.00
2: differs in other angles | 0.33
3: differs in other angles | 9.02
4: differs in other angles | 10.28